Acidities, computed (isolated molecules, 298.15 K, machine-learned potential, ±3 kJ/mol)

**OCc1ccc2c[nH]nc2c1**

ion formed: atom; deprotonation enthalpy (kJ/mol)
- OCc1ccc2c[n-]nc2c1: N; 1421
- [O-]Cc1ccc2c[nH]nc2c1: O; 1548

**C=C(COC=CCC(=O)O)NC(C)=O**

- C=C(COC=CCC(=O)[O-])NC(C)=O: O; 1367
- C=C(COC=CCC(=O)O)[N-]C(C)=O: N; 1415
- C=C(COC=C[CH-]C(=O)O)NC(C)=O: C; 1442
- C=C(COC=CCC(=O)O)NC([CH2-])=O: C; 1546

**N#CCOCOCc1ccc([N+](=O)[O-])cc1**

- N#C[CH-]OCOCc1ccc([N+](=O)[O-])cc1: C; 1508

**NC(=O)NC(=S)Nc1ccc([N+](=O)[O-])cc1**

- NC(=O)NC(=S)[N-]c1ccc([N+](=O)[O-])cc1: N; 1326
- NC(=O)[N-]C(=S)Nc1ccc([N+](=O)[O-])cc1: N; 1354
- [NH-]C(=O)NC(=S)Nc1ccc([N+](=O)[O-])cc1: N; 1359

**NCCC=Cc1cccc(-c2ccccc2)c1**

- [NH-]CCC=Cc1cccc(-c2ccccc2)c1: N; 1609

**ONc1cnoc1**

- O[N-]c1cnoc1: N; 1504
- [O-]Nc1cnoc1: O; 1517

**C#Cc1ccc(-c2ccc([N+](=O)[O-])cc2)o1**

- [C-]#Cc1ccc(-c2ccc([N+](=O)[O-])cc2)o1: C; 1492